Bond lengths and angles (computed, gas phase, atoms numbered as in the SMILES, hydrogens last):

O=c1cc(C(F)F)cc[nH]1

bond: length (Å)
O1=C2: 1.219
C2:C3: 1.453
C3:C4: 1.357
C4-C5: 1.497
C5-F6: 1.359
C5-F7: 1.358
C4:C8: 1.427
C8:C9: 1.352
C9:N10: 1.365
N10:C2: 1.392

angle: value (degrees)
O1-C2-C3: 125.9
O1-C2-N10: 120.8
C3-C2-N10: 113.3
C2-C3-C4: 121.5
C3-C4-C5: 119.6
C3-C4-C8: 121.5
C5-C4-C8: 118.9
C4-C5-F6: 109.9
C4-C5-F7: 110.1
F6-C5-F7: 106.6
C4-C8-C9: 117.7
C8-C9-N10: 120.7
C9-N10-C2: 125.3

O=c1cc(Cc2ccccc2)cc[nH]1

bond: length (Å)
O1=C2: 1.222
C2:C3: 1.449
C3:C4: 1.361
C4-C5: 1.506
C5-C6: 1.510
C6:C7: 1.392
C7:C8: 1.393
C8:C9: 1.389
C9:C10: 1.392
C10:C11: 1.388
C4:C12: 1.432
C12:C13: 1.353
C13:N14: 1.364
N14:C2: 1.393
C11:C6: 1.396

angle: value (degrees)
O1-C2-C3: 126.1
O1-C2-N14: 120.3
C3-C2-N14: 113.6
C2-C3-C4: 122.3
C3-C4-C5: 121.4
C3-C4-C12: 119.9
C5-C4-C12: 118.7
C4-C5-C6: 112.0
C5-C6-C7: 121.1
C5-C6-C11: 120.1
C7-C6-C11: 118.8
C6-C7-C8: 120.7
C7-C8-C9: 120.0
C8-C9-C10: 119.6

O=c1cc(Cl)cc[nH]1

bond: length (Å)
O1=C2: 1.219
C2:C3: 1.450
C3:C4: 1.356
C4-Cl5: 1.726
C4:C6: 1.425
C6:C7: 1.354
C7:N8: 1.361
N8:C2: 1.396

angle: value (degrees)
O1-C2-C3: 125.9
O1-C2-N8: 120.4
C3-C2-N8: 113.7
C2-C3-C4: 120.6
C3-C4-Cl5: 119.9
C3-C4-C6: 122.5
Cl5-C4-C6: 117.6
C4-C6-C7: 117.1
C6-C7-N8: 120.9
C7-N8-C2: 125.2

O=c1cc(S)cc[nH]1

bond: length (Å)
O1=C2: 1.221
C2:C3: 1.446
C3:C4: 1.363
C4-S5: 1.754
C4:C6: 1.431
C6:C7: 1.353
C7:N8: 1.361
N8:C2: 1.395

angle: value (degrees)
O1-C2-C3: 125.9
O1-C2-N8: 120.2
C3-C2-N8: 113.9
C2-C3-C4: 121.6
C3-C4-S5: 123.7
C3-C4-C6: 120.8
S5-C4-C6: 115.5
C4-C6-C7: 118.1
C6-C7-N8: 120.9
C7-N8-C2: 124.8

2-pyridone, O=c1cccc[nH]1

bond: length (Å)
O1=C2: 1.221
C2:C3: 1.450
C3:C4: 1.358
C4:C5: 1.426
C5:C6: 1.355
C6:N7: 1.364
N7:C2: 1.394

angle: value (degrees)
O1-C2-C3: 126.3
O1-C2-N7: 120.3
C3-C2-N7: 113.4
C2-C3-C4: 121.5
C3-C4-C5: 121.3
C4-C5-C6: 118.0
C5-C6-N7: 120.4
C6-N7-C2: 125.3

CCc1cc(=O)c2ccccc2o1

bond: length (Å)
C1-C2: 1.528
C2-C3: 1.491
C3:C4: 1.347
C4:C5: 1.454
C5=O6: 1.222
C5:C7: 1.475
C7:C8: 1.400
C8:C9: 1.380
C9:C10: 1.401
C10:C11: 1.382
C11:C12: 1.394
C12:O13: 1.366
O13:C3: 1.356
C12:C7: 1.391

angle: value (degrees)
C1-C2-C3: 111.9
C2-C3-C4: 125.6
C2-C3-O13: 111.2
C4-C3-O13: 123.2
C3-C4-C5: 121.9
C4-C5-O6: 123.6
C4-C5-C7: 113.7
O6-C5-C7: 122.7
C5-C7-C8: 121.3
C5-C7-C12: 119.9
C8-C7-C12: 118.8
C7-C8-C9: 120.4
C8-C9-C10: 119.8
C9-C10-C11: 120.7